Vibrations, computed (isolated molecules, harmonic)

C[C@](c1ncoc1C(F)F)(c1sncc1B(O)O)C(F)F, C10H9BF4N2O3S:

Vibrational wavenumbers, cm⁻¹: 32, 39, 63, 69, 85, 91, 110, 119, 125, 142, 145, 169, 224, 248, 254, 260, 272, 295, 311, 338, 352, 433, 457, 464, 527, 542, 551, 563, 577, 590, 616, 628, 671, 683, 714, 743, 764, 780, 817, 840, 868, 916, 931, 952, 966, 1021, 1035, 1046, 1066, 1080, 1104, 1123, 1133, 1160, 1167, 1184, 1214, 1251, 1274, 1302, 1309, 1372, 1379, 1384, 1389, 1402, 1414, 1422, 1432, 1434, 1498, 1512, 1550, 1558, 1660, 3060, 3102, 3144, 3152, 3170, 3190, 3286, 3839, 3867
Zero-point energy: 532.5 kJ/mol
Entropy at 298.15 K (vibrations below 60 cm^-1 counted as 60): 598.7 J/(mol K)
Rotational constants (GHz): 0.359, 0.299, 0.265

C[S@](=O)CCC1CC1, C6H12OS:

Vibrational wavenumbers, cm⁻¹: 65, 82, 99, 191, 216, 233, 274, 353, 358, 387, 509, 646, 703, 765, 806, 823, 850, 927, 942, 960, 968, 1001, 1051, 1069, 1082, 1091, 1117, 1139, 1205, 1225, 1236, 1250, 1321, 1335, 1351, 1432, 1447, 1457, 1475, 1476, 1489, 1520, 3032, 3037, 3041, 3080, 3100, 3142, 3144, 3145, 3149, 3158, 3230, 3243
Zero-point energy: 451.2 kJ/mol
Entropy at 298.15 K (vibrations below 60 cm^-1 counted as 60): 399.3 J/(mol K)
Rotational constants (GHz): 3.754, 0.994, 0.905

FC1C=COC=C1, C5H5FO:

Vibrational wavenumbers, cm⁻¹: 105, 294, 368, 496, 521, 645, 665, 774, 794, 912, 944, 958, 960, 985, 1026, 1054, 1141, 1239, 1318, 1355, 1370, 1442, 1456, 1673, 1729, 3074, 3214, 3215, 3240, 3243
Zero-point energy: 240.5 kJ/mol
Entropy at 298.15 K (vibrations below 60 cm^-1 counted as 60): 317.8 J/(mol K)
Rotational constants (GHz): 5.063, 2.617, 1.915

CN(C)C=C=Cc1cccs1, C9H11NS:

Vibrational wavenumbers, cm⁻¹: 39, 41, 64, 123, 152, 231, 245, 261, 295, 345, 348, 410, 458, 522, 583, 610, 654, 688, 706, 764, 797, 844, 865, 871, 906, 914, 1040, 1061, 1079, 1098, 1124, 1136, 1180, 1226, 1236, 1252, 1320, 1355, 1388, 1445, 1450, 1474, 1489, 1491, 1500, 1511, 1528, 1576, 1997, 2972, 2977, 3085, 3090, 3120, 3130, 3138, 3151, 3208, 3224, 3253
Zero-point energy: 466.8 kJ/mol
Entropy at 298.15 K (vibrations below 60 cm^-1 counted as 60): 444.9 J/(mol K)
Rotational constants (GHz): 2.460, 0.449, 0.416

Fc1cccc(/C=C/C2CCC2)c1, C12H13F:

Vibrational wavenumbers, cm⁻¹: 24, 60, 68, 99, 153, 234, 256, 260, 293, 378, 425, 463, 509, 526, 573, 603, 656, 696, 758, 779, 794, 813, 848, 891, 908, 912, 940, 952, 978, 986, 992, 994, 1019, 1040, 1094, 1107, 1170, 1180, 1182, 1206, 1231, 1257, 1258, 1266, 1273, 1283, 1299, 1312, 1333, 1342, 1396, 1482, 1484, 1491, 1516, 1523, 1634, 1659, 1703, 3055, 3056, 3062, 3070, 3116, 3121, 3128, 3135, 3143, 3182, 3201, 3211, 3221
Zero-point energy: 569.8 kJ/mol
Entropy at 298.15 K (vibrations below 60 cm^-1 counted as 60): 450.6 J/(mol K)
Rotational constants (GHz): 2.029, 0.305, 0.276

C#C[C@H](C=C)S/C=C/OC, C8H10OS:

Vibrational wavenumbers, cm⁻¹: 44, 47, 65, 108, 150, 178, 229, 237, 271, 319, 328, 366, 389, 486, 562, 580, 629, 644, 653, 766, 797, 908, 915, 944, 973, 977, 990, 1014, 1122, 1184, 1189, 1194, 1253, 1283, 1317, 1332, 1350, 1445, 1474, 1504, 1514, 1649, 1684, 2171, 3028, 3056, 3099, 3152, 3165, 3174, 3206, 3211, 3247, 3461
Zero-point energy: 412.9 kJ/mol
Entropy at 298.15 K (vibrations below 60 cm^-1 counted as 60): 449.6 J/(mol K)
Rotational constants (GHz): 1.482, 0.722, 0.701